Conformers (calculated, gas phase, atoms numbered as in the SMILES, hydrogens last, machine-learned potential, ±0.1 kcal/mol):

CC(C)(C)[C@@]1(C)CCO[C@@H]2[C@H]1C[C@H]2C(=O)Nc1cnc(O)cn1

conformer: shape | relative energy (kcal/mol)
1: C1-C2-C5-C6 -167°; C12-C13-C14-O15 80°; C13-C14-N16-C17 177°; C14-N16-C17-C18 1°; N19-C20-O21-H47 0°; C2 on C5 equatorial; C6 on C5 axial; C13 on C10 axial; C12 on C11 axial | 0.00
2: C1-C2-C5-C6 -47°; C12-C13-C14-O15 79°; C13-C14-N16-C17 174°; C14-N16-C17-C18 5°; N19-C20-O21-H47 0°; C2 on C5 equatorial; C6 on C5 axial; C13 on C10 axial; C12 on C11 axial | 0.01
3: C1-C2-C5-C6 50°; C12-C13-C14-O15 21°; C13-C14-N16-C17 -174°; C14-N16-C17-C18 -2°; N19-C20-O21-H47 0° | 2.48
4: C1-C2-C5-C6 49°; C12-C13-C14-O15 14°; C13-C14-N16-C17 -173°; C14-N16-C17-C18 -5°; N19-C20-O21-H47 0° | 2.50

CC(C)(C)[C@@]1(C)CCO[C@H]2[C@@H](C(=O)Nc3cnc(O)cn3)C[C@@H]21

1: C1-C2-C5-C6 -72°; C10-C11-C12-O13 155°; C11-C12-N14-C15 -179°; C12-N14-C15-C16 5°; N17-C18-O19-H44 0°; C2 on C5 equatorial; C6 on C5 axial; C11 on C10 equatorial; C22 on C23 equatorial; hydrogen bond N14-H···O9 1.94 Å | 0.00
2: C1-C2-C5-C6 -48°; C10-C11-C12-O13 150°; C11-C12-N14-C15 179°; C12-N14-C15-C16 8°; N17-C18-O19-H44 0°; hydrogen bond N14-H···O9 1.92 Å | 1.45
3: C1-C2-C5-C6 -48°; C10-C11-C12-O13 152°; C11-C12-N14-C15 177°; C12-N14-C15-C16 10°; N17-C18-O19-H44 0°; hydrogen bond N14-H···O9 1.90 Å | 1.47